Geometry (computed, gas phase, Å, at the energy minimum)

37
C15H13BrF3N3OS
F -2.4847 2.3495 0.1048
C 2.5788 -2.2273 5.0636
H 0.4736 1.1547 0.5594
H 2.1286 1.1342 5.0768
H 0.6863 1.8854 -4.6092
F -3.4251 0.5047 -0.4995
C 0.8856 -0.9433 0.8724
H 2.9195 -3.0354 5.6994
F -3.9055 2.3278 -1.5153
N 0.4822 -1.4017 -0.4166
H -0.0446 -2.0979 -2.5341
C 1.7113 -0.2088 3.4340
C -1.3251 1.3429 -4.0755
C 2.1453 0.1061 4.7402
H 1.2094 1.8056 2.8356
C -2.9025 1.6592 -0.9404
C 2.5804 -0.9033 5.5567
O -1.8622 1.4729 -1.7584
C 1.3223 -1.9151 1.7347
C -1.7124 -0.7583 -2.7437
C 1.2420 0.7712 2.5189
H -2.2777 -1.1648 -1.9047
H -1.5346 0.8063 -4.9975
H -2.0061 -1.3082 -3.6394
C 1.7504 -1.5677 3.0378
C 0.1640 1.3681 -3.8081
C -2.1137 0.7008 -2.9471
N 2.1837 -2.5665 3.8572
H 2.9210 -0.7070 6.5628
N 0.1929 -0.4869 -1.2120
H 1.3487 -2.9505 1.4280
C -0.2269 -1.0213 -2.5100
S 0.8237 -0.3184 -3.7987
H -3.1764 0.7509 -3.1836
C 0.8361 0.4203 1.2627
Br -1.9681 3.1574 -4.3865
H 0.3797 1.8647 -2.8644
SMILES: FC(F)(F)O[C@@H]1C[C@H](/N=N/c2ccc3cccnc3c2)SC[C@@H]1Br

29
C10H16O2S
H 2.6495 -0.7923 1.7054
H 1.9817 1.9253 -1.0751
H 0.9484 2.6245 -2.4501
H 0.4527 -0.8355 3.1319
C -0.7141 0.4973 -2.7437
H -2.7447 0.3718 1.8819
H -0.5151 -2.9107 -0.9962
C -2.5929 1.3975 2.2114
O 1.7229 -0.0975 0.0556
H -0.8786 1.3878 -3.3458
H -3.4317 1.7353 2.8144
O -1.2919 0.3547 4.2609
H -0.5282 -0.3448 -3.4108
C 1.1627 1.8126 -1.7687
C 0.6943 -0.4531 -0.8604
H 0.7217 -3.7094 -2.1134
S -1.1339 1.4388 3.2644
C 0.4004 -2.8329 -1.5692
H 2.0115 -1.6193 -2.1756
C 1.6549 -0.8304 1.2591
H 0.1420 1.4990 1.1606
H -1.6334 0.2718 -2.1991
H 1.4335 -1.8849 1.0605
H -2.4438 2.0659 1.3647
C 0.6507 -0.2757 2.2230
C 1.0930 -1.6964 -1.6044
C -0.0085 0.8614 2.0243
H -0.2330 -0.6599 -0.3096
C 0.4301 0.6990 -1.7958
SMILES: C=C[C@@H](OC/C=C/[S@@](C)=O)C(=C)C

29
C10H16O2S
S -0.6590 -3.6332 -1.6757
O 0.0008 0.2540 0.4952
H -1.2173 -1.3794 -0.8560
C -2.0027 -4.2101 -0.6277
H -2.8329 -3.5084 -0.6899
H -0.8440 3.2556 1.7060
H 1.4601 -0.8275 1.4729
C -0.9713 2.2678 1.2792
H 0.8192 1.3898 2.0064
H 1.9576 -0.1248 -0.0642
C 2.3137 2.9092 0.6143
H 1.5175 -2.6482 -0.2816
C 1.1174 -0.6030 0.4547
C 0.8120 2.3928 -1.3090
H 0.8183 1.4010 -1.7631
H -2.3044 -5.1837 -1.0051
C -0.4110 -2.0999 -0.8217
H -3.0635 2.4018 1.1931
C 0.7630 -1.8690 -0.2440
O 0.5108 -4.4946 -1.3871
H -1.6292 -4.2890 0.3907
C 0.3095 1.5226 1.0420
H 2.9540 3.5121 -0.0148
H -2.3207 0.8210 0.5720
H -0.2061 2.7733 -1.3987
C -2.1855 1.8044 0.9963
H 1.4840 3.0381 -1.8699
C 1.2230 2.3144 0.1288
H 2.5870 2.8128 1.6570
SMILES: C=C[C@@H](OC/C=C/[S@](C)=O)C(=C)C

29
C10H16O2S
H 0.3589 -3.4600 3.8353
C 1.6394 -1.5451 1.0445
H -0.6629 -1.6878 -0.3516
C -2.0667 0.6290 0.8887
C -0.1018 2.0417 -3.1010
H -0.0166 1.1077 -3.6338
H 0.4079 3.4143 -0.2548
C 1.4707 -1.4036 -0.2716
S 0.2933 -1.7952 2.1745
H 2.3363 -1.1619 -0.8794
H 0.3136 0.8901 -0.1135
H 0.2275 -2.2931 -1.7567
C -0.2751 2.0712 -1.7798
H 1.1381 -4.0234 2.3283
H -0.0365 2.9627 -3.6638
H -1.2962 0.7174 1.6457
C -1.7763 0.6485 -0.4113
O -0.0371 -0.3053 -1.7705
O 0.3414 -0.6562 3.1258
C 1.0321 -3.1934 3.0244
H 2.6038 -1.4124 1.5235
C 0.1749 -1.4893 -1.0230
H 1.9971 -2.8869 3.4237
H -1.3332 3.3937 -0.4585
H -2.5543 0.5478 -1.1608
H -0.3188 4.2087 -1.6581
H -3.0867 0.5218 1.2305
C -0.3847 0.8125 -0.9574
C -0.3877 3.3463 -0.9992
SMILES: C=C[C@@H](OC/C=C\[S@@](C)=O)C(=C)C

29
C10H16O2S
H 0.4338 -3.3253 -1.1885
S 1.1332 2.7939 0.5851
H 2.7039 -0.5073 -0.2680
C -0.7539 -1.0341 -0.3415
C 1.0306 -0.5708 1.1276
H -0.5360 -0.0076 -0.6667
H -1.9364 -0.3254 -2.7552
C 2.0200 0.1511 0.2581
H 2.9261 1.8180 -0.6494
C -1.0341 -1.8661 -1.5653
C -0.3545 -2.9796 -1.8387
H 3.2513 3.7822 1.1016
H -3.3251 0.0892 1.7306
O 0.0401 2.2953 1.4512
H 1.9129 4.4281 2.0905
C -1.9369 -1.0025 0.5858
H 2.5898 2.8130 2.4611
C -2.1387 -1.3506 -2.4390
C 2.3617 3.5294 1.6753
H -3.0878 -1.3338 -1.9022
H -2.1031 1.0905 0.7673
H -2.3043 -1.9747 0.8966
H -0.5842 -3.5575 -2.7235
H 0.3228 0.1064 1.5999
C 2.1599 1.4595 0.0306
H 1.5756 -1.1071 1.9051
C -2.4896 0.1186 1.0452
O 0.3730 -1.5622 0.3519
H -2.2503 -1.9706 -3.3256
SMILES: C=C[C@@H](OC/C=C\[S@](C)=O)C(=C)C

27
C6H16N2O2Si
H 0.0649 3.3112 -0.9621
H 1.1561 2.6225 0.2396
H -0.5410 2.9210 0.6436
O 2.3509 -1.6589 1.4701
H 0.7495 0.9474 2.1188
O 2.6964 0.3648 0.7744
C 0.6678 -0.0945 1.8247
H 0.9254 0.9799 -2.8795
C -0.3876 -0.3014 0.7395
H -2.0505 1.5864 -2.3493
C -0.4972 -1.7708 0.3218
N 2.0196 -0.4890 1.3284
H 0.2185 -2.8891 1.8687
H 1.9345 0.2409 -1.6361
C 0.9206 0.2923 -2.0316
Si -0.3014 0.8802 -0.7496
N -0.6845 -2.6482 1.4792
H -1.1090 -3.5177 1.1885
H 0.4733 -0.7287 2.6851
H -1.3272 -0.0472 1.2452
H -1.3675 -1.8750 -0.3272
H 0.6517 -0.6940 -2.4127
C -2.0126 0.8973 -1.5041
H -2.7646 1.2172 -0.7812
H 0.3776 -2.0494 -0.2753
C 0.1369 2.5908 -0.1459
H -2.3007 -0.0882 -1.8730
SMILES: C[Si](C)(C)[C@@H](CN)C[N+](=O)[O-]